## Conformers (computed, isolated molecules, atoms numbered as in the SMILES, hydrogens last, machine-learned potential, ±0.4 kJ/mol)

### CS(=O)(=O)[C@H]1Cc2ccccc2[C@H]1CC[C@H]1CS[C@H]2CCC[C@H]2C1

conformer: shape, relative energy (kJ/mol)
- 1: C1-S2-C5-C6 72°; C12-C13-C14-C15 -67°; C13-C14-C15-C16 -60°; C14-C15-C16-C17 -177°, 0.00
- 2: C1-S2-C5-C6 -178°; C12-C13-C14-C15 -63°; C13-C14-C15-C16 -60°; C14-C15-C16-C17 -179°, 4.50
- 3: C1-S2-C5-C6 67°; C12-C13-C14-C15 49°; C13-C14-C15-C16 -180°; C14-C15-C16-C17 67°, 4.68
- 4: C1-S2-C5-C6 66°; C12-C13-C14-C15 49°; C13-C14-C15-C16 179°; C14-C15-C16-C17 -60°, 4.70
- 5: C1-S2-C5-C6 71°; C12-C13-C14-C15 -66°; C13-C14-C15-C16 -177°; C14-C15-C16-C17 164°, 5.50

### CS(=O)(=O)[C@H]1Cc2ccccc2[C@H]1CC[C@@H]1CS[C@@H]2CCC[C@H]2C1

- 1: C1-S2-C5-C6 73°; C12-C13-C14-C15 -65°; C13-C14-C15-C16 -55°; C14-C15-C16-C17 -58°, 0.00
- 2: C1-S2-C5-C6 -62°; C12-C13-C14-C15 -171°; C13-C14-C15-C16 -175°; C14-C15-C16-C17 -68°, 0.10
- 3: C1-S2-C5-C6 -63°; C12-C13-C14-C15 -171°; C13-C14-C15-C16 60°; C14-C15-C16-C17 179°, 2.26
- 4: C1-S2-C5-C6 71°; C12-C13-C14-C15 -66°; C13-C14-C15-C16 -177°; C14-C15-C16-C17 -71°, 2.68
- 5: C1-S2-C5-C6 -178°; C12-C13-C14-C15 -67°; C13-C14-C15-C16 -178°; C14-C15-C16-C17 -178°, 4.08

### CS(=O)(=O)[C@H]1Cc2ccccc2[C@H]1CC[C@@H]1CS[C@@H]2CCC[C@@H]2C1

- 1: C1-S2-C5-C6 73°; C12-C13-C14-C15 -65°; C13-C14-C15-C16 -57°; C14-C15-C16-C17 -57°; C15 on C16 equatorial; C20 on C19 axial; C22 on C23 equatorial, 0.00
- 2: C1-S2-C5-C6 68°; C12-C13-C14-C15 50°; C13-C14-C15-C16 -172°; C14-C15-C16-C17 -63°; C15 on C16 equatorial; C20 on C19 axial; C22 on C23 equatorial, 1.83
- 3: C1-S2-C5-C6 -48°; C12-C13-C14-C15 -64°; C13-C14-C15-C16 -169°; C14-C15-C16-C17 -62°; C15 on C16 equatorial; C20 on C19 axial; C22 on C23 equatorial, 8.97
- 4: C1-S2-C5-C6 72°; C12-C13-C14-C15 -65°; C13-C14-C15-C16 -177°; C14-C15-C16-C17 -178°, 13.99
- 5: C1-S2-C5-C6 -64°; C12-C13-C14-C15 -172°; C13-C14-C15-C16 57°; C14-C15-C16-C17 177°, 14.23

### C[C@H](N=O)C(=O)O

- 1: C1-C2-N3-O4 107°; C1-C2-C5-O6 -4°; C2-C5-O7-H12 -179°, 0.00
- 2: C1-C2-N3-O4 4°; C1-C2-C5-O6 22°; C2-C5-O7-H12 -176°, 0.34
- 3: C1-C2-N3-O4 103°; C1-C2-C5-O6 -124°; C2-C5-O7-H12 179°, 3.61

### NNCN(/C=N/c1cc[nH]n1)c1cnc(C(F)(F)F)cn1

- 1: H22-N1-N2-C3 151°; N1-N2-C3-N4 59°; N2-C3-N4-C5 -97°; C3-N4-C5-N6 179°; C5-N6-C7-C8 -155°, 0.00
- 2: H22-N1-N2-C3 -23°; N1-N2-C3-N4 -71°; N2-C3-N4-C5 103°; C3-N4-C5-N6 1°; C5-N6-C7-C8 -152°, 1.95
- 3: H22-N1-N2-C3 -37°; N1-N2-C3-N4 54°; N2-C3-N4-C5 -101°; C3-N4-C5-N6 176°; C5-N6-C7-C8 -155°, 2.33
- 4: H22-N1-N2-C3 -83°; N1-N2-C3-N4 -54°; N2-C3-N4-C5 -73°; C3-N4-C5-N6 3°; C5-N6-C7-C8 -169°, 3.72
- 5: H22-N1-N2-C3 -83°; N1-N2-C3-N4 -59°; N2-C3-N4-C5 107°; C3-N4-C5-N6 -7°; C5-N6-C7-C8 157°, 5.43

### C(=N/c1ccc2ccnnc2n1)/C1CCCC1

- 1: C1-N2-C3-C4 131°; N2-C1-C13-C14 -137°, 0.00
- 2: C1-N2-C3-C4 132°; N2-C1-C13-C14 -138°, 0.15
- 3: C1-N2-C3-C4 133°; N2-C1-C13-C14 -139°, 0.28
- 4: C1-N2-C3-C4 -135°; N2-C1-C13-C14 -102°, 0.62